**Effects of one substituent (computed, isolated molecules, 298.15 K, ±0.5 kcal/mol)**

Bond dissociation enthalpy

| substituent | molecule | product | bond dissociation enthalpy (kcal/mol) |
| --- | --- | --- | --- |
| acetoxy | CC(=O)OCNS(C)(=O)=O | [CH2]S(=O)(=O)NCOC(C)=O + [H] | 102.9 |
| tert-butyl | CC(C)(C)CNS(C)(=O)=O | [CH2]S(=O)(=O)NCC(C)(C)C + [H] | 103.2 |
| vinyl | C=CCNS(C)(=O)=O | [CH2]S(=O)(=O)NCC=C + [H] | 103.5 |
| acetyl | CC(=O)CNS(C)(=O)=O | [CH2]S(=O)(=O)NCC(C)=O + [H] | 103.7 |
| isopropyl | CC(C)CNS(C)(=O)=O | [CH2]S(=O)(=O)NCC(C)C + [H] | 103.7 |
| methoxycarbonyl | COC(=O)CNS(C)(=O)=O | [CH2]S(=O)(=O)NCC(=O)OC + [H] | 103.7 |
| formyl | CS(=O)(=O)NCC=O | [CH2]S(=O)(=O)NCC=O + [H] | 103.7 |
| carboxy | CS(=O)(=O)NCC(=O)O | [CH2]S(=O)(=O)NCC(=O)O + [H] | 103.8 |
| ethynyl | C#CCNS(C)(=O)=O | C#CCNS([CH2])(=O)=O + [H] | 103.8 |
| methylthio | CSCNS(C)(=O)=O | [CH2]S(=O)(=O)NCSC + [H] | 103.8 |
| carbamoyl | CS(=O)(=O)NCC(N)=O | [CH2]S(=O)(=O)NCC(N)=O + [H] | 103.8 |
| aminomethyl | CS(=O)(=O)NCCN | [CH2]S(=O)(=O)NCCN + [H] | 103.8 |
| bromo | CS(=O)(=O)NCBr | [CH2]S(=O)(=O)NCBr + [H] | 103.9 |
| cyano | CS(=O)(=O)NCC#N | [CH2]S(=O)(=O)NCC#N + [H] | 103.9 |
| methyl | CCNS(C)(=O)=O | [CH2]S(=O)(=O)NCC + [H] | 103.9 |
| chloro | CS(=O)(=O)NCCl | [CH2]S(=O)(=O)NCCl + [H] | 104.0 |
| H | CNS(C)(=O)=O | [CH2]S(=O)(=O)NC + [H] | 104.0 |
| ethyl | CCCNS(C)(=O)=O | [CH2]S(=O)(=O)NCCC + [H] | 104.0 |
| methoxy | COCNS(C)(=O)=O | [CH2]S(=O)(=O)NCOC + [H] | 104.0 |
| trifluoromethyl | CS(=O)(=O)NCC(F)(F)F | [CH2]S(=O)(=O)NCC(F)(F)F + [H] | 104.0 |
| cyclopropyl | CS(=O)(=O)NCC1CC1 | [CH2]S(=O)(=O)NCC1CC1 + [H] | 104.0 |
| mercapto | CS(=O)(=O)NCS | [CH2]S(=O)(=O)NCS + [H] | 104.1 |
| methylsulfonyl | CS(=O)(=O)CNS(C)(=O)=O | [CH2]S(=O)(=O)NCS(C)(=O)=O + [H] | 104.1 |
| nitro | CS(=O)(=O)NC[N+](=O)[O-] | [CH2]S(=O)(=O)NC[N+](=O)[O-] + [H] | 104.2 |
| hydroxymethyl | CS(=O)(=O)NCCO | [CH2]S(=O)(=O)NCCO + [H] | 104.2 |
| dimethylamino | CN(C)CNS(C)(=O)=O | [CH2]S(=O)(=O)NCN(C)C + [H] | 104.2 |
| fluoro | CS(=O)(=O)NCF | [CH2]S(=O)(=O)NCF + [H] | 104.2 |
| phenyl | CS(=O)(=O)NCc1ccccc1 | [CH2]S(=O)(=O)NCc1ccccc1 + [H] | 104.2 |
| acetamido | CC(=O)NCNS(C)(=O)=O | [CH2]S(=O)(=O)NCNC(C)=O + [H] | 104.3 |
| hydroxy | CS(=O)(=O)NCO | [CH2]S(=O)(=O)NCO + [H] | 104.3 |
| benzyl | CS(=O)(=O)NCCc1ccccc1 | [CH2]S(=O)(=O)NCCc1ccccc1 + [H] | 104.3 |
| amino | CS(=O)(=O)NCN | [CH2]S(=O)(=O)NCN + [H] | 105.7 |

Hydrolysis of the C(=O)-N bond with O

| substituent | molecule | product | reaction enthalpy (kcal/mol) |
| --- | --- | --- | --- |
| acetoxy | CC(=O)OCN(C=O)CC1CCC1 | CC(=O)OCNCC1CCC1 + O=CO | 6.2 |
| methylsulfinyl | CS(=O)CN(C=O)CC1CCC1 | CS(=O)CNCC1CCC1 + O=CO | 8.8 |
| oxiranyl | O=CN(CC1CCC1)CC1CO1 | C1CC(CNCC2CO2)C1 + O=CO | 8.9 |
| H | CN(C=O)CC1CCC1 | CNCC1CCC1 + O=CO | 9.1 |
| methoxy | COCN(C=O)CC1CCC1 | COCNCC1CCC1 + O=CO | 9.3 |
| methyl | CCN(C=O)CC1CCC1 | CCNCC1CCC1 + O=CO | 9.4 |
| dimethylamino | CN(C)CN(C=O)CC1CCC1 | CN(C)CNCC1CCC1 + O=CO | 9.9 |
| benzyl | O=CN(CCc1ccccc1)CC1CCC1 | O=CO + c1ccc(CCNCC2CCC2)cc1 | 10.8 |

Proton affinity

| substituent | molecule | product | proton affinity (kcal/mol) |
| --- | --- | --- | --- |
| cyano | N#CN1CC(O)CC1=O | N#CN1CC(O)CC1=[OH+] | 194.6 |
| trifluoromethyl | O=C1CC(O)CN1C(F)(F)F | OC1CC(=[OH+])N(C(F)(F)F)C1 | 201.9 |
| nitro | O=C1CC(O)CN1[N+](=O)[O-] | O=[N+]([O-])N1CC(O)CC1=[OH+] | 202.1 |
| fluoro | O=C1CC(O)CN1F | OC1CC(=[OH+])N(F)C1 | 204.3 |
| formyl | O=CN1CC(O)CC1=O | O=CN1CC(O)CC1=[OH+] | 204.3 |
| carboxy | O=C(O)N1CC(O)CC1=O | O=C(O)N1CC(O)CC1=[OH+] | 206.2 |
| chloro | O=C1CC(O)CN1Cl | OC1CC(=[OH+])N(Cl)C1 | 208.1 |
| methylsulfonyl | CS(=O)(=O)N1CC(O)CC1=O | CS(=O)(=O)N1CC(O)CC1=[OH+] | 209.2 |
| ethynyl | C#CN1CC(O)CC1=O | C#CN1CC(O)CC1=[OH+] | 209.5 |
| bromo | O=C1CC(O)CN1Br | OC1CC(=[OH+])N(Br)C1 | 209.9 |
| hydroxy | O=C1CC(O)CN1O | OC1CC(=[OH+])N(O)C1 | 210.4 |
| carbamoyl | NC(=O)N1CC(O)CC1=O | NC(=O)N1CC(O)CC1=[OH+] | 210.8 |
| acetoxy | CC(=O)ON1CC(O)CC1=O | CC(=O)ON1CC(O)CC1=[OH+] | 211.2 |
| acetyl | CC(=O)N1CC(O)CC1=O | CC(=O)N1CC(O)CC1=[OH+] | 211.2 |
| H | O=C1CC(O)CN1 | OC1CNC(=[OH+])C1 | 212.8 |
| mercapto | O=C1CC(O)CN1S | OC1CC(=[OH+])N(S)C1 | 212.8 |
| vinyl | C=CN1CC(O)CC1=O | C=CN1CC(O)CC1=[OH+] | 213.0 |
| hydroxymethyl | O=C1CC(O)CN1CO | OCN1CC(O)CC1=[OH+] | 214.7 |
| methoxy | CON1CC(O)CC1=O | CON1CC(O)CC1=[OH+] | 215.9 |
| acetamido | CC(=O)NN1CC(O)CC1=O | CC(=O)NN1CC(O)CC1=[OH+] | 216.5 |
| methylthio | CSN1CC(O)CC1=O | CSN1CC(O)CC1=[OH+] | 216.6 |
| amino | NN1CC(O)CC1=O | NN1CC(O)CC1=[OH+] | 217.3 |
| methoxycarbonyl | COC(=O)N1CC(O)CC1=O | COC(=O)N1CC(O)CC1=[OH+] | 217.3 |
| methyl | CN1CC(O)CC1=O | CN1CC(O)CC1=[OH+] | 217.4 |
| phenyl | O=C1CC(O)CN1c1ccccc1 | OC1CC(=[OH+])N(c2ccccc2)C1 | 218.4 |
| ethyl | CCN1CC(O)CC1=O | CCN1CC(O)CC1=[OH+] | 218.8 |
| cyclopropyl | O=C1CC(O)CN1C1CC1 | OC1CC(=[OH+])N(C2CC2)C1 | 219.5 |
| isopropyl | CC(C)N1CC(O)CC1=O | CC(C)N1CC(O)CC1=[OH+] | 220.2 |
| tert-butyl | CC(C)(C)N1CC(O)CC1=O | CC(C)(C)N1CC(O)CC1=[OH+] | 220.3 |
| benzyl | O=C1CC(O)CN1Cc1ccccc1 | OC1CC(=[OH+])N(Cc2ccccc2)C1 | 220.7 |
| dimethylamino | CN(C)N1CC(O)CC1=O | CN(C)N1CC(O)CC1=[OH+] | 223.4 |
| aminomethyl | NCN1CC(O)CC1=O | NCN1CC(O)CC1=[OH+] | 224.3 |